Computed positions (Å), relaxed positions (Å), forces (eV/Å, ±0.009) and work on the way back, half of force times distance (eV), distorted molecules. Atoms in the order of the SMILES, hydrogens last

CC(C)[C@@H]1C=C(C#N)C1

Positions:
C1 0.585 1.151 -1.829
C2 0.253 0.954 -0.329
C3 0.647 2.021 0.506
C4 0.339 -0.406 0.200
C5 -0.247 -1.631 -0.809
C6 -0.849 -1.969 0.518
C7 -1.863 -3.092 0.724
N8 -2.851 -4.031 0.986
C9 -0.298 -0.987 1.546
H10 1.981 1.028 -1.809
H11 0.099 0.527 -2.482
H12 0.455 2.201 -2.075
H13 -0.953 1.052 -0.355
H14 1.954 1.841 0.516
H15 0.386 1.867 1.707
H16 0.439 3.117 0.272
H17 1.478 -0.613 0.204
H18 -0.201 -1.971 -1.693
H19 0.243 -1.259 2.139
H20 -1.188 -0.070 1.825

Relaxed positions:
C1 0.632 1.181 -1.782
C2 0.112 0.976 -0.365
C3 0.730 1.988 0.591
C4 0.395 -0.441 0.113
C5 -0.331 -1.569 -0.592
C6 -0.976 -1.965 0.519
C7 -1.901 -3.009 0.791
N8 -2.657 -3.851 1.045
C9 -0.359 -0.901 1.405
H10 1.714 1.040 -1.815
H11 0.177 0.480 -2.482
H12 0.416 2.190 -2.132
H13 -0.975 1.110 -0.368
H14 1.815 1.881 0.606
H15 0.364 1.854 1.609
H16 0.498 3.008 0.282
H17 1.475 -0.599 0.176
H18 -0.332 -1.930 -1.610
H19 0.268 -1.274 2.212
H20 -1.065 -0.168 1.796

Forces:
C1 5.749 1.314 3.296
C2 -7.139 -0.136 -2.917
C3 5.210 2.055 5.188
C4 5.101 -2.433 -1.828
C5 -1.848 4.032 15.002
C6 -1.244 -2.974 -3.759
C7 -6.703 -6.231 2.269
N8 8.517 8.066 -2.307
C9 -13.830 8.761 -15.492
H10 -4.067 0.072 -0.593
H11 -0.750 -1.599 -1.440
H12 -0.111 -0.080 -0.120
H13 1.685 0.073 -0.140
H14 -3.257 1.106 0.196
H15 0.459 0.294 -3.169
H16 0.175 -1.768 -0.125
H17 -1.207 0.093 0.372
H18 0.166 -2.319 -6.309
H19 10.495 -5.235 12.047
H20 2.600 -3.090 -0.169

Work:
C1 0.232
C2 0.554
C3 0.403
C4 0.265
C5 1.830
C6 0.071
C7 -0.055
N8 1.484
C9 1.891
H10 0.545
H11 0.008
H12 0.006
H13 -0.016
H14 0.257
H15 0.148
H16 0.101
H17 -0.003
H18 -0.320
H19 0.610
H20 0.314

Sum of the work: 8.327 eV. Energy above the relaxed shape: 8.896 eV

CC#C[C@@](O)(CNC(C)=O)OC

Positions:
C1 0.090 -0.956 -4.407
C2 -0.046 -0.635 -2.990
C3 -0.172 -0.396 -1.914
C4 -0.286 -0.071 -0.379
O5 -1.486 -0.608 0.086
C6 0.935 -0.658 0.343
N7 1.114 -0.156 1.690
C8 0.332 -0.542 2.720
C9 0.633 0.081 4.056
O10 -0.576 -1.356 2.582
O11 -0.207 1.319 -0.151
C12 -1.248 2.060 -0.770
H13 0.126 -0.048 -5.006
H14 1.004 -1.519 -4.587
H15 -0.753 -1.556 -4.745
H16 -1.341 -0.934 0.992
H17 1.826 -0.408 -0.227
H18 0.824 -1.740 0.375
H19 1.700 0.648 1.816
H20 1.557 0.657 4.060
H21 -0.197 0.730 4.326
H22 0.694 -0.710 4.798
H23 -2.222 1.690 -0.455
H24 -1.170 2.004 -1.857
H25 -1.121 3.090 -0.448

Relaxed positions:
C1 0.090 -0.956 -4.407
C2 -0.046 -0.635 -2.990
C3 -0.182 -0.375 -1.820
C4 -0.286 -0.071 -0.379
O5 -1.486 -0.608 0.086
C6 0.935 -0.658 0.343
N7 1.114 -0.156 1.690
C8 0.332 -0.542 2.720
C9 0.633 0.081 4.056
O10 -0.576 -1.356 2.582
O11 -0.207 1.319 -0.151
C12 -1.248 2.060 -0.770
H13 0.126 -0.048 -5.006
H14 1.004 -1.519 -4.587
H15 -0.753 -1.556 -4.745
H16 -1.341 -0.934 0.992
H17 1.826 -0.408 -0.227
H18 0.824 -1.740 0.375
H19 1.700 0.648 1.816
H20 1.557 0.657 4.060
H21 -0.197 0.730 4.326
H22 0.694 -0.710 4.798
H23 -2.222 1.690 -0.455
H24 -1.170 2.004 -1.857
H25 -1.121 3.090 -0.448

Forces:
C1 0.023 -0.011 0.009
C2 1.407 -2.773 -12.456
C3 -1.596 3.272 14.773
C4 0.061 -0.279 -1.645
O5 0.160 0.070 -0.235
C6 -0.039 -0.008 -0.180
N7 -0.028 -0.020 -0.019
C8 0.036 0.023 0.017
C9 0.017 0.043 -0.029
O10 -0.027 -0.013 -0.014
O11 -0.019 -0.258 -0.206
C12 -0.005 0.004 0.012
H13 0.002 -0.007 -0.014
H14 -0.017 0.010 -0.018
H15 0.010 0.004 -0.010
H16 0.025 -0.005 -0.017
H17 -0.005 -0.011 0.012
H18 0.006 0.005 -0.002
H19 0.005 0.013 0.000
H20 -0.027 -0.016 -0.002
H21 0.001 -0.002 0.005
H22 0.004 -0.025 0.020
H23 -0.002 0.006 -0.002
H24 0.007 -0.012 0.003
H25 -0.002 -0.011 -0.004

Work:
C1 0.000
C2 0.000
C3 0.737
C4 0.000
O5 0.000
C6 0.000
N7 0.000
C8 0.000
C9 0.000
O10 0.000
O11 0.000
C12 0.000
H13 0.000
H14 0.000
H15 0.000
H16 0.000
H17 0.000
H18 0.000
H19 0.000
H20 0.000
H21 0.000
H22 0.000
H23 0.000
H24 0.000
H25 0.000

Sum of the work: 0.737 eV. Energy above the relaxed shape: 0.685 eV

O=P(O)(O)O/C=C\CF

Positions:
O1 -2.125 -1.930 0.338
P2 -1.380 -0.860 1.088
O3 -0.849 -1.203 2.535
O4 -2.173 0.499 1.313
O5 -0.039 -0.328 0.407
C6 0.006 -0.290 -0.992
C7 0.928 0.503 -1.589
C8 1.969 1.305 -0.845
F9 3.227 0.890 -1.269
H10 -0.591 -2.176 2.565
H11 -3.064 0.394 1.424
H12 -0.720 -0.847 -1.523
H13 0.943 0.537 -2.630
H14 1.894 1.171 0.201
H15 1.921 2.335 -1.082

Relaxed positions:
O1 -2.107 -1.881 0.365
P2 -1.374 -0.853 1.085
O3 -0.864 -1.226 2.525
O4 -2.142 0.498 1.341
O5 -0.045 -0.345 0.394
C6 0.015 -0.245 -0.986
C7 0.950 0.491 -1.574
C8 1.976 1.288 -0.849
F9 3.247 0.873 -1.239
H10 -0.594 -2.147 2.583
H11 -3.092 0.360 1.396
H12 -0.728 -0.824 -1.515
H13 0.964 0.505 -2.654
H14 1.894 1.157 0.226
H15 1.900 2.346 -1.096

Forces:
O1 1.494 1.985 1.531
P2 -1.171 -1.096 -1.280
O3 0.225 -1.995 -0.196
O4 3.826 -0.092 -0.440
O5 -0.618 -0.492 -0.527
C6 1.730 1.863 0.135
C7 -0.575 -0.598 2.398
C8 -0.314 -1.082 -1.183
F9 0.183 -0.156 0.077
H10 -0.480 1.869 0.034
H11 -3.455 -0.492 0.398
H12 -0.594 -0.565 -0.199
H13 0.031 -0.016 -1.539
H14 -0.025 -0.217 1.034
H15 -0.257 1.086 -0.244

Work:
O1 0.083
P2 -0.005
O3 0.022
O4 0.053
O5 0.009
C6 0.050
C7 0.015
C8 0.010
F9 0.004
H10 0.028
H11 0.051
H12 -0.005
H13 0.019
H14 0.014
H15 0.010

Sum of the work: 0.361 eV. Energy above the relaxed shape: 0.360 eV

N#Cc1ccc(/N=C\C=C/Cl)cc1

Positions:
N1 -4.644 -0.526 -1.909
C2 -3.858 -0.363 -1.310
C3 -2.495 -0.285 -0.467
C4 -1.878 0.901 -0.600
C5 -0.701 1.138 0.203
C6 -0.215 0.043 0.954
N7 0.949 0.138 1.776
C8 2.065 0.290 1.123
C9 2.404 0.140 -0.214
C10 3.592 0.307 -0.724
Cl11 5.033 0.517 0.175
C12 -1.019 -1.129 0.987
C13 -2.059 -1.312 0.192
H14 -2.232 1.868 -1.165
H15 -0.112 1.985 0.124
H16 2.932 0.402 1.867
H17 1.547 -0.093 -0.944
H18 3.845 0.090 -1.768
H19 -0.666 -2.049 1.652
H20 -2.725 -2.249 0.224

Relaxed positions:
N1 -4.736 -0.481 -1.941
C2 -3.764 -0.366 -1.322
C3 -2.559 -0.229 -0.557
C4 -1.848 0.972 -0.581
C5 -0.680 1.099 0.155
C6 -0.214 0.029 0.922
N7 0.926 0.163 1.731
C8 2.088 0.240 1.201
C9 2.400 0.125 -0.220
C10 3.628 0.251 -0.734
Cl11 5.033 0.608 0.193
C12 -0.941 -1.163 0.964
C13 -2.099 -1.297 0.217
H14 -2.213 1.798 -1.174
H15 -0.127 2.028 0.149
H16 2.923 0.379 1.877
H17 1.597 -0.094 -0.910
H18 3.831 0.139 -1.786
H19 -0.585 -1.975 1.581
H20 -2.657 -2.222 0.235

Forces:
N1 -23.699 -4.558 -17.754
C2 26.595 4.102 19.395
C3 -6.505 3.261 -5.938
C4 2.377 4.914 0.864
C5 -1.306 -3.304 -0.754
C6 -1.057 0.072 0.186
N7 -0.205 0.325 -1.777
C8 0.901 -0.274 5.240
C9 -3.532 -0.240 -2.798
C10 2.346 -0.785 -1.567
Cl11 0.203 0.342 0.314
C12 4.570 -2.248 3.423
C13 -2.533 -5.226 1.602
H14 0.252 -2.527 0.896
H15 0.739 1.727 -0.093
H16 -1.017 0.004 -1.357
H17 1.465 0.373 1.075
H18 -0.457 0.340 0.434
H19 -0.602 2.256 -1.394
H20 1.464 1.446 0.005

Work:
N1 1.272
C2 1.127
C3 0.567
C4 0.218
C5 0.069
C6 -0.004
N7 0.046
C8 0.222
C9 0.017
C10 0.072
Cl11 0.018
C12 0.177
C13 0.031
H14 0.087
H15 0.030
H16 -0.002
H17 0.055
H18 0.008
H19 0.109
H20 0.069

Sum of the work: 4.188 eV. Energy above the relaxed shape: 3.954 eV

CN(C)c1ccc(OS(=O)(=O)O)o1

Positions:
C1 -0.408 -1.275 2.677
N2 0.131 -1.144 1.337
C3 1.537 -0.637 1.549
C4 -0.545 -0.507 0.447
C5 -1.811 0.146 0.535
C6 -2.048 0.641 -0.872
C7 -1.028 0.224 -1.617
O8 -0.592 0.544 -2.953
S9 0.715 1.390 -3.035
O10 0.668 2.468 -1.971
O11 0.593 1.870 -4.444
O12 1.911 0.586 -2.826
O13 -0.049 -0.403 -0.818
H14 -1.512 -1.673 2.498
H15 -0.593 -0.372 3.256
H16 -0.007 -1.867 3.375
H17 2.191 -0.823 0.492
H18 1.788 0.175 1.769
H19 2.177 -1.475 2.083
H20 -2.432 0.029 1.283
H21 -2.922 1.053 -1.180
H22 1.932 0.460 -1.893

Relaxed positions:
C1 -0.456 -1.230 2.682
N2 0.195 -1.149 1.389
C3 1.598 -0.765 1.473
C4 -0.551 -0.452 0.463
C5 -1.799 0.084 0.475
C6 -2.036 0.602 -0.849
C7 -0.918 0.335 -1.539
O8 -0.554 0.575 -2.827
S9 0.695 1.567 -3.041
O10 0.660 2.545 -2.019
O11 0.705 1.870 -4.411
O12 1.898 0.593 -2.791
O13 0.015 -0.313 -0.779
H14 -1.441 -1.677 2.565
H15 -0.567 -0.247 3.155
H16 0.138 -1.867 3.331
H17 2.066 -0.859 0.498
H18 1.725 0.261 1.837
H19 2.100 -1.447 2.155
H20 -2.471 0.121 1.312
H21 -2.904 1.116 -1.219
H22 1.898 0.335 -1.858

Forces:
C1 -6.413 1.371 -2.578
N2 5.565 -1.067 4.634
C3 0.567 -16.390 -7.090
C4 -5.410 3.937 -2.432
C5 5.192 -0.579 -6.096
C6 1.097 -1.996 2.809
C7 2.001 0.107 -0.218
O8 -1.013 -2.064 2.915
S9 -4.908 10.889 -3.391
O10 0.306 -3.863 -2.528
O11 1.394 -2.021 3.879
O12 2.796 -2.871 -0.661
O13 -0.131 0.101 -0.957
H14 2.051 0.534 0.593
H15 0.219 0.891 -0.576
H16 2.448 -2.845 1.488
H17 -1.992 0.664 2.178
H18 2.381 12.650 4.013
H19 -1.735 1.824 -0.271
H20 -3.055 -0.046 3.467
H21 -2.083 1.385 -0.969
H22 0.722 -0.605 1.794

Work:
C1 0.178
N2 0.301
C3 1.336
C4 0.105
C5 0.232
C6 0.078
C7 0.107
O8 0.132
S9 1.023
O10 -0.089
O11 0.142
O12 -0.040
O13 -0.018
H14 0.092
H15 0.088
H16 0.145
H17 0.119
H18 0.605
H19 0.083
H20 0.108
H21 0.044
H22 0.057

Sum of the work: 4.827 eV. Energy above the relaxed shape: 4.742 eV